# Conformers (computed, isolated molecules, atoms numbered as in the SMILES, hydrogens last, ±0.1 kcal/mol)

## C[C@H]1C[C@H]2O[C@H]([N+](=O)[O-])[C@H](C(F)(F)F)[C@@]2(C(N)=O)C1

conformer,shape,relative energy (kcal/mol)
1,O5-C6-N7-O8 142°; C6-C10-C11-F12 -63°; C10-C15-C16-N17 -79°; C15-C16-N17-H29 171°; hydrogen bond N17-H···O9 2.01 Å,0.00
2,O5-C6-N7-O8 152°; C6-C10-C11-F12 172°; C10-C15-C16-N17 79°; C15-C16-N17-H29 -172°,3.06

## C[C@H]1C[C@@H]2S[C@](C)(C(=O)[C@@H](N)P(C)C)C[C@@H]2O1

conformer,shape,relative energy (kcal/mol)
1,S5-C6-C8-O9 -155°; C6-C8-C10-N11 136°; C8-C10-N11-H29 43°; C8-C10-P12-C13 -169°,0.00
2,S5-C6-C8-O9 108°; C6-C8-C10-N11 140°; C8-C10-N11-H29 39°; C8-C10-P12-C13 177°,0.72
3,S5-C6-C8-O9 168°; C6-C8-C10-N11 159°; C8-C10-N11-H29 -82°; C8-C10-P12-C13 177°,1.03
4,S5-C6-C8-O9 103°; C6-C8-C10-N11 140°; C8-C10-N11-H29 -76°; C8-C10-P12-C13 177°,2.34
5,S5-C6-C8-O9 -79°; C6-C8-C10-N11 165°; C8-C10-N11-H29 -87°; C8-C10-P12-C13 -176°,2.65

## C[C@H]1CC[C@H](B(O)O)[C@H](N(C)C)C1

conformer,shape,relative energy (kcal/mol)
1,C4-C5-B6-O7 6°; C5-B6-O7-H23 176°; C5-B6-O8-H24 -177°; C5-C9-N10-C11 58°; C1 on C2 equatorial; B6 on C5 equatorial; N10 on C9 axial,0.00
2,C4-C5-B6-O7 -57°; C5-B6-O7-H23 -179°; C5-B6-O8-H24 179°; C5-C9-N10-C11 -172°; C1 on C2 axial; B6 on C5 axial; N10 on C9 equatorial,0.69
3,C4-C5-B6-O7 -47°; C5-B6-O7-H23 -177°; C5-B6-O8-H24 179°; C5-C9-N10-C11 -164°,3.44

## C[C@H]1CC[C@H](B(O)O)[C@@H](N(C)C)C1

conformer,shape,relative energy (kcal/mol)
1,C4-C5-B6-O7 32°; C5-B6-O7-H23 178°; C5-B6-O8-H24 0°; C5-C9-N10-C11 73°; C1 on C2 equatorial; B6 on C5 equatorial; N10 on C9 equatorial; hydrogen bond O8-H···N10 1.80 Å,0.00
2,C4-C5-B6-O7 -57°; C5-B6-O7-H23 -178°; C5-B6-O8-H24 179°; C5-C9-N10-C11 -161°; C1 on C2 equatorial; B6 on C5 equatorial; N10 on C9 equatorial,7.86
3,C4-C5-B6-O7 -58°; C5-B6-O7-H23 -2°; C5-B6-O8-H24 3°; C5-C9-N10-C11 74°; C1 on C2 equatorial; B6 on C5 equatorial; N10 on C9 equatorial,8.48

## C[C@H]1CC[C@@H](B(O)O)[C@H](N(C)C)C1

conformer,shape,relative energy (kcal/mol)
1,C4-C5-B6-O7 136°; C5-B6-O7-H23 4°; C5-B6-O8-H24 -180°; C5-C9-N10-C11 -65°; hydrogen bond O7-H···N10 1.81 Å,0.00
2,C4-C5-B6-O7 58°; C5-B6-O7-H23 179°; C5-B6-O8-H24 -4°; C5-C9-N10-C11 156°; C1 on C2 axial; B6 on C5 equatorial; N10 on C9 equatorial,1.14
3,C4-C5-B6-O7 56°; C5-B6-O7-H23 178°; C5-B6-O8-H24 -178°; C5-C9-N10-C11 163°; C1 on C2 axial; B6 on C5 equatorial; N10 on C9 equatorial,3.40

## C[C@H]1CC[C@@H](B(O)O)[C@@H](N(C)C)C1

conformer,shape,relative energy (kcal/mol)
1,C4-C5-B6-O7 -29°; C5-B6-O7-H23 -177°; C5-B6-O8-H24 -2°; C5-C9-N10-C11 -65°; C1 on C2 equatorial; B6 on C5 axial; N10 on C9 equatorial; hydrogen bond O8-H···N10 1.84 Å,0.00
2,C4-C5-B6-O7 -117°; C5-B6-O7-H23 -3°; C5-B6-O8-H24 -180°; C5-C9-N10-C11 168°; C1 on C2 equatorial; B6 on C5 axial; N10 on C9 equatorial,7.65
3,C4-C5-B6-O7 69°; C5-B6-O7-H23 -178°; C5-B6-O8-H24 177°; C5-C9-N10-C11 64°; C1 on C2 equatorial; B6 on C5 axial; N10 on C9 equatorial,11.45
4,C4-C5-B6-O7 -112°; C5-B6-O7-H23 177°; C5-B6-O8-H24 -178°; C5-C9-N10-C11 -154°; C1 on C2 equatorial; B6 on C5 axial; N10 on C9 equatorial,12.65